## Conformers (calculated, gas phase, atoms numbered as in the SMILES, hydrogens last, machine-learned potential, ±0.1 kcal/mol)

### CC(=O)Cc1cc(S(C)(=O)=O)on1

| conformer | shape | ΔE (kcal/mol) |
| --- | --- | --- |
| 1 | C1-C2-C4-C5 -168°; C2-C4-C5-C6 -57°; C6-C7-S8-C9 113° | 0.00 |
| 2 | C1-C2-C4-C5 81°; C2-C4-C5-C6 65°; C6-C7-S8-C9 120° | 0.59 |
| 3 | C1-C2-C4-C5 86°; C2-C4-C5-C6 65°; C6-C7-S8-C9 119° | 0.60 |
| 4 | C1-C2-C4-C5 -89°; C2-C4-C5-C6 -68°; C6-C7-S8-C9 118° | 0.63 |

### CC(=O)Cc1cc(S)on1

| conformer | shape | ΔE (kcal/mol) |
| --- | --- | --- |
| 1 | C1-C2-C4-C5 -80°; C2-C4-C5-C6 -65°; C6-C7-S8-H17 174° | 0.00 |
| 2 | C1-C2-C4-C5 51°; C2-C4-C5-C6 70°; C6-C7-S8-H17 179° | 0.19 |
| 3 | C1-C2-C4-C5 81°; C2-C4-C5-C6 66°; C6-C7-S8-H17 0° | 0.57 |

### CC(=O)Cc1ccno1

| conformer | shape | ΔE (kcal/mol) |
| --- | --- | --- |
| 1 | C1-C2-C4-C5 65°; C2-C4-C5-C6 88° | 0.00 |
| 2 | C1-C2-C4-C5 179°; C2-C4-C5-C6 1° | 0.28 |

### CC(=O)Cc1ccon1

| conformer | shape | ΔE (kcal/mol) |
| --- | --- | --- |
| 1 | C1-C2-C4-C5 -81°; C2-C4-C5-C6 -68° | 0.00 |
| 2 | C1-C2-C4-C5 55°; C2-C4-C5-C6 70° | 0.22 |

### CC(=O)Nc1cc(-c2ccc([N+](=O)[O-])cc2)on1

| conformer | shape | ΔE (kcal/mol) |
| --- | --- | --- |
| 1 | C1-C2-N4-C5 179°; C2-N4-C5-C6 0°; C6-C7-C8-C9 178°; C10-C11-N12-O13 179° | 0.00 |
| 2 | C1-C2-N4-C5 1°; C2-N4-C5-C6 179°; C6-C7-C8-C9 0°; C10-C11-N12-O13 -180° | 3.69 |
| 3 | C1-C2-N4-C5 1°; C2-N4-C5-C6 -2°; C6-C7-C8-C9 0°; C10-C11-N12-O13 179° | 4.48 |
| 4 | C1-C2-N4-C5 -6°; C2-N4-C5-C6 31°; C6-C7-C8-C9 0°; C10-C11-N12-O13 180° | 4.48 |
| 5 | C1-C2-N4-C5 177°; C2-N4-C5-C6 -180°; C6-C7-C8-C9 -179°; C10-C11-N12-O13 0° | 7.49 |

### CC(=O)Nc1cc(-c2ccccc2)on1

| conformer | shape | ΔE (kcal/mol) |
| --- | --- | --- |
| 1 | C1-C2-N4-C5 -179°; C2-N4-C5-C6 -1°; C6-C7-C8-C9 0° | 0.00 |
| 2 | C1-C2-N4-C5 0°; C2-N4-C5-C6 -179°; C6-C7-C8-C9 0° | 3.14 |
| 3 | C1-C2-N4-C5 0°; C2-N4-C5-C6 0°; C6-C7-C8-C9 0° | 3.85 |
| 4 | C1-C2-N4-C5 -177°; C2-N4-C5-C6 179°; C6-C7-C8-C9 0° | 7.34 |